Enthalpies of isomers of C13H14O3 (calculated, gas phase, 298.15 K, ±0.3 kcal/mol)

isomer	relative enthalpy (kcal/mol)
Cc1ccc(/C=C/C(=O)OC[C@H]2CO2)cc1	0.0
Cc1ccc(/C=C\C(=O)OC[C@H]2CO2)cc1	4.6